## Enthalpies of homolysis of COOC(C)CC(=O)O (calculated, isolated molecules, 298.15 K, some bonds left out, ±2 kJ/mol)

bond	radicals formed	enthalpy of homolysis (kJ/mol)
O-O	C[O] + CC([O])CC(=O)O	168.2
C-O	[CH3] + CC(CC(=O)O)O[O]	280.6
C-O	CO[O] + C[CH]CC(=O)O	294.3
C-C	[CH2]C(C)OOC + O=[C]O	394.3
C-H	COOC(C)[CH]C(=O)O + [H]	404.7
C-H	[CH2]C(CC(=O)O)OOC + [H]	433.2
C-O	COOC(C)C[C]=O + [OH]	458.1
O-H	COOC(C)CC([O])=O + [H]	458.8